Conformers (computed, gas phase, atoms numbered as in the SMILES, hydrogens last, from a machine-learned potential, ±0.4 kJ/mol)

**C#C[C@@H]1CC[C@H](CC#N)CC1**

conformer: shape, energy above the lowest (kJ/mol)
- 1: C5-C6-C7-C8 61°; C2 on C3 axial; C7 on C6 equatorial, 0.00
- 2: C5-C6-C7-C8 -62°; C2 on C3 axial; C7 on C6 equatorial, 1.54
- 3: C5-C6-C7-C8 173°, 26.25
- 4: C5-C6-C7-C8 -65°, 26.53
- 5: C5-C6-C7-C8 65°, 26.57

**C#C[C@@H]1CC[C@@H](CC#N)CC1**

- 1: C5-C6-C7-C8 62°; C2 on C3 equatorial; C7 on C6 equatorial, 0.00
- 2: C5-C6-C7-C8 -61°; C2 on C3 equatorial; C7 on C6 equatorial, 0.43
- 3: C5-C6-C7-C8 66°, 25.29
- 4: C5-C6-C7-C8 60°, 26.00
- 5: C5-C6-C7-C8 179°, 26.79

**C#C[C@@H]1CC[C@@H](N)CC1**

- 1: C5-C6-N7-H17 -60°; C2 on C3 equatorial; N7 on C6 equatorial, 0.00
- 2: C5-C6-N7-H17 -171°, 24.39
- 3: C5-C6-N7-H17 -178°, 26.58
- 4: C5-C6-N7-H17 64°, 27.40